# Bond lengths and angles, calculated (gas phase, atoms numbered as in the SMILES, hydrogens last)

## CC[C@H](C#N)c1ccco1

bond: length (Å)
C1-C2: 1.520
C2-C3: 1.542
C3-C4: 1.466
C4#N5: 1.156
C3-C6: 1.494
C6:C7: 1.355
C7:C8: 1.434
C8:C9: 1.353
C9:O10: 1.363
O10:C6: 1.361
C1-H11: 1.089
C1-H12: 1.090
C1-H13: 1.088
C2-H14: 1.089
C2-H15: 1.090
C3-H16: 1.093
C7-H17: 1.075
C8-H18: 1.075
C9-H19: 1.074

angle: value (degrees)
C1-C2-C3: 113.1
C2-C3-C4: 110.7
C2-C3-C6: 112.4
C4-C3-C6: 109.2
C3-C4-N5: 178.6
C3-C6-C7: 134.1
C3-C6-O10: 115.2
C7-C6-O10: 110.7
C6-C7-C8: 106.0
C7-C8-C9: 106.2
C8-C9-O10: 110.6
C9-O10-C6: 106.6

## NC(=O)c1cnns1

bond: length (Å)
N1-C2: 1.358
C2=O3: 1.215
C2-C4: 1.485
C4:C5: 1.372
C5:N6: 1.361
N6:N7: 1.292
N7:S8: 1.671
S8:C4: 1.690
N1-H9: 1.004
N1-H10: 1.002
C5-H11: 1.078

angle: value (degrees)
N1-C2-O3: 123.4
N1-C2-C4: 115.5
O3-C2-C4: 121.1
C2-C4-C5: 131.4
C2-C4-S8: 121.2
C5-C4-S8: 107.3
C4-C5-N6: 114.5
C5-N6-N7: 113.2
N6-N7-S8: 112.1
N7-S8-C4: 93.0

## O=C(COc1ccccc1)/N=C/CCl

bond: length (Å)
O1=C2: 1.206
C2-C3: 1.521
C3-O4: 1.407
O4-C5: 1.367
C5:C6: 1.392
C6:C7: 1.396
C7:C8: 1.386
C8:C9: 1.394
C9:C10: 1.384
C2-N11: 1.403
N11=C12: 1.267
C12-C13: 1.491
C13-Cl14: 1.784
C10:C5: 1.394
C3-H15: 1.089
C3-H16: 1.090
C6-H17: 1.080
C7-H18: 1.081
C8-H19: 1.080
C9-H20: 1.081
C10-H21: 1.080
C12-H22: 1.091
C13-H23: 1.084
C13-H24: 1.087

angle: value (degrees)
O1-C2-C3: 122.2
O1-C2-N11: 123.4
C3-C2-N11: 114.1
C2-C3-O4: 113.3
C3-O4-C5: 116.7
O4-C5-C6: 124.3
O4-C5-C10: 115.4
C6-C5-C10: 120.3
C5-C6-C7: 119.1
C6-C7-C8: 120.9
C7-C8-C9: 119.3
C8-C9-C10: 120.5
C9-C10-C5: 119.8
C2-N11-C12: 119.4